Reaction enthalpies from bond strengths (calculated, isolated molecules, 298.15 K, bond dissociation enthalpies in kcal/mol, from a machine-learned potential, ±0.6 kcal/mol)

CC(=O)Oc1cccc(OCS)c1 + O -> CC(=O)Oc1cccc(OCO)c1 + S
Broken: C-S in CC(=O)Oc1cccc(OCS)c1 72.3, O-H in O 118.6
Formed: C-O in CC(=O)Oc1cccc(OCO)c1 98.3, S-H in S 90.9
ΔH = 190.9 - 189.2 = 1.7 kcal/mol

CC(=O)c1cccc(OCC2CC2)c1 + ClCl -> Cl + CC(=O)c1ccc(Cl)c(OCC2CC2)c1
Broken: H-C in CC(=O)c1cccc(OCC2CC2)c1 113.9, Cl-Cl in ClCl 57.8
Formed: H-Cl in Cl 103.0, C-Cl in CC(=O)c1ccc(Cl)c(OCC2CC2)c1 96.5
ΔH = 171.7 - 199.5 = -27.8 kcal/mol